Proton affinities of NC(=O)Nc1ccc([N+](=O)[O-])cc1 (computed, isolated molecules, 298.15 K, machine-learned potential, ±0.6 kcal/mol):

ion formed,atom,proton affinity (kcal/mol)
NC(=[OH+])Nc1ccc([N+](=O)[O-])cc1,O,206.7